## Deprotonation enthalpies, computed (gas phase, 298.15 K, from a machine-learned potential, ±2 kJ/mol)

### CC(C)COC(=O)C(N)CO

| ion formed | atom | deprotonation enthalpy (kJ/mol) |
| --- | --- | --- |
| CC(C)COC(=O)[C-](N)CO | C | 1526.7 |
| CC(C)COC(=O)C(N)C[O-] | O | 1529.6 |
| CC(C)COC(=O)C([NH-])CO | N | 1575.1 |

### CC(C)COC(=O)C(N)Cc1ccccc1

| ion formed | atom | deprotonation enthalpy (kJ/mol) |
| --- | --- | --- |
| CC(C)COC(=O)[C-](N)Cc1ccccc1 | C | 1535.8 |
| CC(C)COC(=O)C([NH-])Cc1ccccc1 | N | 1598.3 |

### CC(C)COC(=O)C(N)F

| ion formed | atom | deprotonation enthalpy (kJ/mol) |
| --- | --- | --- |
| CC(C)COC(=O)[C-](N)F | C | 1569.3 |

### CC(C)COC(=O)C(N)O

| ion formed | atom | deprotonation enthalpy (kJ/mol) |
| --- | --- | --- |
| CC(C)COC(=O)C(N)[O-] | O | 1520.5 |
| CC(C)COC(=O)[C-](N)O | C | 1561.0 |
| CC(C)COC(=O)C([NH-])O | N | 1570.3 |

### CC(C)COC(=O)C(N)S

| ion formed | atom | deprotonation enthalpy (kJ/mol) |
| --- | --- | --- |
| CC(C)COC(=O)C(N)[S-] | S | 1426.4 |
| CC(C)COC(=O)[C-](N)S | C | 1521.8 |

### CC(N)C(=O)OCBr

| ion formed | atom | deprotonation enthalpy (kJ/mol) |
| --- | --- | --- |
| C[C-](N)C(=O)OCBr | C | 1498.6 |
| CC([NH-])C(=O)OCBr | N | 1585.2 |

### CC(N)C(=O)OCC#N

| ion formed | atom | deprotonation enthalpy (kJ/mol) |
| --- | --- | --- |
| C[C-](N)C(=O)OCC#N | C | 1503.6 |
| CC(N)C(=O)O[CH-]C#N | C | 1515.7 |
| CC([NH-])C(=O)OCC#N | N | 1577.9 |

### CC(N)C(=O)OCC1CC1

| ion formed | atom | deprotonation enthalpy (kJ/mol) |
| --- | --- | --- |
| C[C-](N)C(=O)OCC1CC1 | C | 1553.9 |
| CC([NH-])C(=O)OCC1CC1 | N | 1609.2 |